Computed positions (pm), relaxed molecules. Atoms in the order of the SMILES, hydrogens last

atom x y z
C1 248.4 -14.0 -18.6
C2 111.8 -50.7 31.2
O3 91.7 -100.7 139.4
C4 -4.1 -22.8 -63.2
C5 -135.0 -20.9 12.5
C6 -250.5 -10.7 -76.3
N7 -338.5 -4.1 -150.8
N8 -140.3 96.8 109.2
O9 -232.1 95.8 188.6
O10 -53.5 181.7 99.5
H11 264.2 -52.9 -119.1
H12 324.2 -51.8 49.3
H13 255.0 94.8 -24.3
H14 -8.0 -103.1 -137.1
H15 11.0 70.5 -117.0
H16 -144.6 -108.1 76.8

SMILES: CC(=O)C[C@H](C#N)[N+](=O)[O-]


atom x y z
O1 19.2 259.7 -352.8
C2 -6.9 355.4 -250.7
C3 -103.8 293.6 -152.3
C4 -50.8 168.0 -85.3
C5 76.7 188.4 -3.0
C6 82.4 67.3 91.9
C7 -60.7 9.2 95.3
O8 -69.2 -113.4 22.3
C9 -14.1 -224.6 77.7
C10 -26.7 -341.8 2.7
C11 24.6 -460.9 50.9
C12 89.5 -465.3 174.2
C13 102.1 -348.8 248.1
C14 50.9 -227.9 200.8
C15 -145.8 109.7 19.1
H16 80.2 298.2 -415.7
H17 85.9 383.0 -199.8
H18 -50.4 446.2 -293.5
H19 -196.9 270.9 -204.9
H20 -127.2 368.3 -75.8
H21 -31.9 92.2 -161.5
H22 67.3 281.0 54.5
H23 166.2 196.9 -64.4
H24 116.9 95.2 191.4
H25 150.2 -9.2 54.3
H26 -97.5 -8.2 196.6
H27 -77.6 -336.7 -92.5
H28 14.0 -551.0 -8.0
H29 129.7 -558.4 211.7
H30 152.5 -350.5 343.7
H31 63.1 -138.4 259.9
H32 -177.0 189.1 87.5
H33 -234.9 62.9 -22.4

SMILES: OCC[C@H]1CC[C@H](Oc2ccccc2)C1